**Tautomers (calculated, gas phase, 298.15 K, machine-learned potential, ±1.9 kJ/mol)**

tautomer A	tautomer B	ΔH (A to B) (kJ/mol)	ΔG (A to B) (kJ/mol)	B at equilibrium (%)
COC(O)=CC(=O)Nc1cccc(C#N)c1	COC(=O)CC(=O)Nc1cccc(C#N)c1	-46.7	-50.6	>99
COC(=O)C=C(O)Nc1cccc(C#N)c1	COC(=O)CC(=O)Nc1cccc(C#N)c1	-40.3	-43.9	>99
COC(=O)CC(O)=Nc1cccc(C#N)c1	COC(=O)CC(=O)Nc1cccc(C#N)c1	-52.0	-53.8	>99
COC(O)=CC(O)=Nc1cccc(C#N)c1	COC(=O)CC(=O)Nc1cccc(C#N)c1	-102.2	-107.1	>99
OC=C1CCCCC1(Cl)OC(F)(F)F	O=CC1CCCCC1(Cl)OC(F)(F)F	-30.5	-32.7	>99
NCC=CC(O)=CC1CC1	NCC=CC(=O)CC1CC1	-22.0	-26.4	>99
COCOC(O)=CP(=O)(OC)OC	COCOC(=O)CP(=O)(OC)OC	-50.9	-53.1	>99
C#CC1=NC(C=O)N=C1	C#Cc1c[nH]c(C=O)n1	-103.9	-101.3	>99
C#CC1=NC(=CO)N=C1	C#Cc1c[nH]c(C=O)n1	-63.6	-64.5	>99
C#Cc1cnc(C=O)[nH]1	C#Cc1c[nH]c(C=O)n1	2.5	2.7	26
CC(=O)OCC=C=[N+]([O-])O	CC(=O)OCC=C[N+](=O)[O-]	-160.8	-157.6	>99
C=C(O)OCC=C=[N+]([O-])O	CC(=O)OCC=C[N+](=O)[O-]	-284.5	-282.7	>99
C=C(O)OCC=C[N+](=O)[O-]	CC(=O)OCC=C[N+](=O)[O-]	-112.2	-115.6	>99